Calculated positions (Å), displacements from the relaxed shape (Å), forces (eV/Å, ±0.009) and work on the way back, half of force times distance (eV), distorted molecules. Atoms in the order of the SMILES, hydrogens last

**C=C(/C=C\CCO)c1ccc(C)cc1**

{"atoms": ["C", "C", "C", "C", "C", "C", "O", "C", "C", "C", "C", "C", "C", "C", "H", "H", "H", "H", "H", "H", "H", "H", "H", "H", "H", "H", "H", "H", "H", "H"],
 "positions": [[-0.426, 2.507, -1.789], [-0.186, 1.696, -0.683], [0.113, 2.557, 0.787], [-0.208, 2.012, 1.845], [-0.446, 0.532, 2.188], [-2.04, 0.398, 2.355], [-2.828, 0.651, 1.148], [0.279, 0.4, -0.837], [-0.439, -0.459, -1.5], [-0.022, -1.781, -1.786], [1.068, -2.043, -1.316], [1.667, -3.782, -1.457], [2.115, -1.336, -0.448], [1.591, 0.078, -0.545], [-0.695, 2.007, -2.804], [-0.777, 3.659, -1.587], [0.201, 3.511, 0.781], [-0.16, 2.51, 2.645], [-0.466, -0.135, 1.501], [-0.13, 0.095, 3.157], [-2.274, 1.139, 3.064], [-2.367, -0.615, 2.602], [-2.32, 1.529, 0.99], [-1.235, -0.134, -1.915], [-0.687, -2.625, -2.408], [1.409, -4.222, -0.563], [1.153, -4.165, -2.219], [2.744, -3.442, -1.697], [2.881, -1.515, -0.203], [2.32, 0.546, 0.082]],
 "displacements": [[0.124, -0.013, -0.057], [-0.092, -0.125, -0.004], [0.126, 0.077, 0.149], [-0.032, 0.078, -0.011], [0.147, -0.004, -0.011], [0.067, -0.087, -0.048], [-0.016, -0.121, -0.062], [-0.084, -0.023, 0.018], [-0.018, 0.05, 0.035], [-0.051, 0.031, -0.066], [-0.202, 0.178, -0.081], [-0.073, -0.145, -0.053], [0.063, -0.053, 0.111], [-0.015, 0.062, -0.18], [-0.093, -0.07, -0.087], [0.098, 0.113, 0.034], [0.039, -0.038, 0.181], [-0.054, -0.104, -0.054], [-0.137, 0.037, 0.082], [-0.024, -0.128, 0.033], [0.128, -0.034, -0.138], [0.039, -0.096, -0.094], [0.14, -0.065, 0.133], [0.163, 0.083, -0.021], [-0.088, -0.103, -0.166], [-0.055, 0.02, -0.023], [-0.141, -0.069, 0.065], [-0.078, 0.24, -0.191], [-0.143, 0.06, -0.022], [0.097, -0.181, -0.087]],
 "forces": [[-2.261, 0.604, 1.074], [1.101, 7.503, 0.788], [-1.097, -5.268, -9.197], [-0.518, -8.821, 1.989], [-3.799, 3.497, 3.706], [-0.199, -0.936, -0.639], [3.199, 2.821, 0.68], [2.818, -0.082, 0.808], [1.372, -4.514, -0.659], [-9.713, 1.353, -4.552], [14.031, -8.855, 6.093], [2.375, 7.012, 0.444], [-25.278, 8.505, -10.715], [4.181, -4.823, 3.793], [0.8, 1.144, 1.772], [1.07, -3.025, -0.786], [0.889, 6.236, -0.857], [0.202, 4.174, 6.286], [1.832, -4.126, -4.998], [0.588, 0.876, -0.62], [-1.004, 0.594, 1.34], [0.493, 0.234, 0.623], [-1.972, -1.663, -0.918], [-5.856, 1.981, -2.294], [1.734, 2.696, 1.704], [0.168, -0.958, 2.024], [-1.647, -1.668, -3.225], [-1.607, -1.666, 0.598], [18.444, -4.958, 5.79], [-0.345, 2.136, -0.048]],
 "work": [[0.175], [0.521], [0.957], [0.347], [0.307], [-0.049], [0.217], [0.11], [0.137], [-0.419], [2.452], [0.607], [1.616], [0.522], [0.154], [0.132], [0.179], [0.392], [0.407], [0.073], [0.167], [0.031], [0.145], [0.371], [0.357], [0.037], [-0.069], [0.194], [1.531], [0.208]]}

Sum of the work: 11.809 eV. Energy above the relaxed shape: 11.479 eV

**CC#CCC(=O)NC(C)=O**

{"atoms": ["C", "C", "C", "C", "C", "O", "N", "C", "C", "O", "H", "H", "H", "H", "H", "H", "H", "H", "H"],
 "positions": [[0.579, 3.744, 0.353], [0.971, 2.349, -0.197], [1.316, 1.314, -0.48], [1.581, -0.047, -0.959], [0.525, -1.152, -0.555], [0.719, -2.25, -0.941], [-0.463, -0.679, 0.182], [-1.54, -1.424, 0.713], [-1.617, -2.883, 0.405], [-2.376, -0.944, 1.412], [1.428, 4.111, 0.952], [0.52, 4.366, -0.552], [-0.231, 3.668, 0.855], [2.504, -0.414, -0.619], [1.589, -0.167, -2.058], [-0.519, 0.273, 0.386], [-0.708, -3.394, 0.806], [-1.73, -3.1, -0.618], [-2.537, -3.355, 0.989]],
 "displacements": [[-0.076, 0.031, 0.019], [-0.003, -0.025, -0.046], [0.063, 0.04, 0.08], [0.04, 0.031, 0.067], [-0.027, 0.011, 0.046], [0.002, 0.059, 0.013], [0.025, 0.045, -0.002], [0.016, 0.023, -0.021], [0.02, 0.033, -0.056], [-0.015, -0.104, 0.01], [-0.029, 0.018, -0.01], [0.004, -0.033, -0.054], [0.03, -0.031, -0.067], [-0.014, -0.005, 0.055], [0.013, -0.053, 0.057], [-0.014, 0.012, -0.021], [0.034, 0.024, -0.013], [-0.042, 0.001, -0.009], [-0.016, -0.06, 0.026]],
 "forces": [[6.835, -1.399, -4.852], [-3.428, 11.132, 4.05], [2.862, -9.846, -3.416], [-1.701, -0.24, -0.575], [2.706, 3.009, -0.823], [-0.033, -2.608, -0.598], [-2.727, -1.485, 1.351], [0.228, -1.478, -0.583], [-0.829, -1.81, 2.761], [-0.511, 1.674, 0.722], [-0.523, -0.151, -0.13], [-0.381, 0.103, 0.627], [-5.475, -0.182, 3.284], [1.258, -0.464, 0.512], [0.095, 0.558, 0.46], [0.224, 1.723, 0.291], [-0.62, 0.349, -0.61], [0.148, -0.213, -1.256], [1.871, 1.325, -1.216]],
 "work": [[0.328], [0.227], [0.243], [0.057], [0.039], [0.081], [0.069], [0.009], [0.115], [0.08], [-0.007], [0.019], [0.189], [-0.006], [0.001], [-0.006], [0.002], [-0.002], [0.071]]}

Sum of the work: 1.509 eV. Energy above the relaxed shape: 1.487 eV

**COC(=O)CCC(=O)OC**

{"atoms": ["C", "O", "C", "O", "C", "C", "C", "O", "O", "C", "H", "H", "H", "H", "H", "H", "H", "H", "H", "H"],
 "positions": [[-1.391, 3.364, 0.338], [-1.023, 2.191, 1.182], [-0.056, 1.329, 0.61], [0.278, 1.597, -0.497], [0.368, 0.328, 1.515], [1.296, -0.808, 0.73], [0.316, -1.483, -0.226], [-0.841, -1.443, -0.34], [1.135, -2.277, -1.019], [0.318, -2.963, -2.003], [-1.882, 2.944, -0.621], [-0.621, 3.841, 0.069], [-2.122, 3.82, 0.92], [0.911, 0.785, 2.319], [-0.573, -0.207, 1.993], [2.039, -0.35, 0.225], [1.563, -1.434, 1.425], [1.056, -3.522, -2.651], [-0.304, -2.358, -2.543], [-0.408, -3.743, -1.533]],
 "displacements": [[0.031, 0.073, 0.009], [-0.04, -0.015, 0.029], [0.005, -0.089, 0.028], [-0.1, -0.001, 0.028], [0.003, 0.016, 0.003], [0.131, -0.066, -0.047], [0.006, 0.0, -0.01], [0.054, -0.003, -0.083], [0.081, -0.049, 0.025], [0.017, 0.017, -0.001], [-0.015, 0.034, -0.034], [-0.035, -0.097, -0.009], [0.035, -0.006, 0.0], [-0.047, 0.024, 0.01], [-0.048, -0.093, 0.024], [0.033, -0.047, -0.019], [-0.007, 0.042, -0.051], [0.02, -0.016, -0.052], [-0.012, -0.045, 0.078], [-0.05, -0.063, -0.036]],
 "forces": [[-5.362, -7.189, -0.066], [0.81, -0.257, -0.274], [-3.289, 4.355, -0.447], [1.33, -0.775, -1.385], [0.214, -4.592, 0.989], [-7.029, 4.182, -0.456], [5.027, -0.993, -0.302], [-2.784, 0.474, 0.172], [-2.056, 0.046, -0.505], [1.598, -4.047, 1.352], [0.673, 0.73, 1.479], [5.793, 3.939, -1.603], [-0.868, 1.178, 0.838], [0.322, 0.178, 0.414], [1.919, 1.116, -1.022], [2.418, 1.224, -1.567], [1.849, -3.563, 3.494], [-0.949, 0.751, 0.675], [-1.117, 1.981, -1.368], [1.499, 1.264, -0.42]],
 "work": [[0.346], [0.018], [0.208], [0.086], [0.035], [0.588], [-0.017], [0.083], [0.091], [0.021], [0.018], [0.285], [0.019], [0.003], [0.11], [-0.026], [0.17], [0.033], [0.091], [0.07]]}

Sum of the work: 2.233 eV. Energy above the relaxed shape: 2.198 eV